# Electron affinities of radicals, calculated (gas phase, 298.15 K, machine-learned potential, ±0.5 kcal/mol)

radical	anion	electron affinity (kcal/mol)
CS(=O)(=O)CS(=O)(=O)N[CH]C=O	CS(=O)(=O)CS(=O)(=O)N[CH-]C=O	60.4
[CH2]S(=O)(=O)CS(=O)(=O)NCCN	[CH2-]S(=O)(=O)CS(=O)(=O)NCCN	63.1
[CH2]S(=O)(=O)CS(=O)(=O)NCC=O	[CH2-]S(=O)(=O)CS(=O)(=O)NCC=O	63.9
[CH2]S(=O)(=O)CS(=O)(=O)NCCO	[CH2-]S(=O)(=O)CS(=O)(=O)NCCO	71.8
CS(=O)(=O)CS(=O)(=O)NCC[O]	CS(=O)(=O)CS(=O)(=O)NCC[O-]	77.1
CS(=O)(=O)[CH]S(=O)(=O)NCCN	CS(=O)(=O)[CH-]S(=O)(=O)NCCN	82.4
CS(=O)(=O)CS(=O)(=O)[N]CCN	CS(=O)(=O)CS(=O)(=O)[N-]CCN	84.1
CS(=O)(=O)[CH]S(=O)(=O)NCCO	CS(=O)(=O)[CH-]S(=O)(=O)NCCO	84.9
CS(=O)(=O)[CH]S(=O)(=O)NCC=O	CS(=O)(=O)[CH-]S(=O)(=O)NCC=O	85.5
CS(=O)(=O)CS(=O)(=O)[N]CCO	CS(=O)(=O)CS(=O)(=O)[N-]CCO	87.2
CS(=O)(=O)CS(=O)(=O)[N]CC=O	CS(=O)(=O)CS(=O)(=O)[N-]CC=O	91.9